**Calculated heats of reaction (isolated molecules, 298.15 K, from a machine-learned potential, ±0.03 eV)**

{"reaction": "NCc1nccc(C=O)n1 + methane, C = methylamine, CN + Cc1nccc(C=O)n1", "delta_h_ev": 0.170, "delta_g_ev": 0.066, "log10_k": -1.1}
{"reaction": "NCc1nccc(C=O)n1 + hydroxylamine, NO = NCc1nccc(C=NO)n1 + water, O", "delta_h_ev": -0.644, "delta_g_ev": -0.584, "log10_k": 9.9}
{"reaction": "NCc1nccc(S)n1 + methane, C = methylamine, CN + Cc1nccc(S)n1", "delta_h_ev": 0.184, "delta_g_ev": 0.086, "log10_k": -1.4}
{"reaction": "NCc1nccc(S)n1 + chlorine, ClCl = NCc1nc(S)cc(Cl)n1 + hydrogen chloride, Cl", "delta_h_ev": -1.329, "delta_g_ev": -1.304, "log10_k": 22.0}
{"reaction": "NCc1ncccn1 + chlorine, ClCl = NCc1nccc(Cl)n1 + hydrogen chloride, Cl", "delta_h_ev": -1.343, "delta_g_ev": -1.322, "log10_k": 22.3}
{"reaction": "NCc1ncccn1 + chlorine, ClCl = NCc1ncc(Cl)cn1 + hydrogen chloride, Cl", "delta_h_ev": -1.189, "delta_g_ev": -1.170, "log10_k": 19.8}
{"reaction": "Nc1ccc(-c2ccncn2)cc1 + nitric acid, O[N+](=O)[O-] = Nc1ccc(-c2ccnc([N+](=O)[O-])n2)cc1 + water, O", "delta_h_ev": -1.142, "delta_g_ev": -1.084, "log10_k": 18.3}
{"reaction": "Nc1ccc(-c2ccncn2)cc1 + chlorine, ClCl = Nc1ccc(-c2ccncn2)c(Cl)c1 + hydrogen chloride, Cl", "delta_h_ev": -1.154, "delta_g_ev": -1.126, "log10_k": 19.0}
{"reaction": "Nc1ccnc(N)n1 + nitric acid, O[N+](=O)[O-] = Nc1cc([N+](=O)[O-])nc(N)n1 + water, O", "delta_h_ev": -1.258, "delta_g_ev": -1.210, "log10_k": 20.4}
{"reaction": "Nc1ccnc(N)n1 + chlorine, ClCl = Nc1ncc(Cl)c(N)n1 + hydrogen chloride, Cl", "delta_h_ev": -1.246, "delta_g_ev": -1.229, "log10_k": 20.8}
{"reaction": "Nc1ccnc(O)n1 + nitric acid, O[N+](=O)[O-] = Nc1nc(O)ncc1[N+](=O)[O-] + water, O", "delta_h_ev": -1.342, "delta_g_ev": -1.272, "log10_k": 21.5}
{"reaction": "Nc1ccnc(O)n1 + chlorine, ClCl = Nc1cc(Cl)nc(O)n1 + hydrogen chloride, Cl", "delta_h_ev": -1.334, "delta_g_ev": -1.314, "log10_k": 22.2}
{"reaction": "Nc1ccnc(S)n1 + nitric acid, O[N+](=O)[O-] = Nc1cc([N+](=O)[O-])nc(S)n1 + water, O", "delta_h_ev": -1.194, "delta_g_ev": -1.143, "log10_k": 19.3}
{"reaction": "Nc1ccnc(S)n1 + nitric acid, O[N+](=O)[O-] = Nc1nc(S)ncc1[N+](=O)[O-] + water, O", "delta_h_ev": -1.322, "delta_g_ev": -1.255, "log10_k": 21.2}
{"reaction": "Nc1nccc(B(O)O)n1 + nitric acid, O[N+](=O)[O-] = Nc1nc(B(O)O)cc([N+](=O)[O-])n1 + water, O", "delta_h_ev": -1.188, "delta_g_ev": -1.140, "log10_k": 19.3}
{"reaction": "Nc1nccc(B(O)O)n1 + nitric acid, O[N+](=O)[O-] = Nc1ncc([N+](=O)[O-])c(B(O)O)n1 + water, O", "delta_h_ev": -1.066, "delta_g_ev": -1.025, "log10_k": 17.3}